## Geometry of OCC[C@@]12CCCC[C@H]1O[C@H](C(F)F)S2, C10H16F2O2S (calculated, gas phase, Å, at the energy minimum)

Rotational constants (GHz): 0.749, 0.442, 0.390

31
OCC[C@@]12CCCC[C@H]1O[C@H](C(F)F)S2 C10H16F2O2S
O -1.783 0.289 2.262
C -1.020 1.438 1.945
C 0.371 1.135 1.401
C 0.524 0.653 -0.054
C 2.002 0.415 -0.375
C 2.524 -0.798 0.409
C 1.662 -2.050 0.215
C 0.166 -1.795 0.448
C -0.205 -0.631 -0.437
O -1.605 -0.335 -0.445
C -1.821 0.842 -1.189
C -2.260 0.538 -2.613
F -1.438 -0.362 -3.199
F -3.499 -0.012 -2.586
S -0.271 1.835 -1.200
H -2.016 -0.128 1.425
H -1.559 2.100 1.260
H -0.899 1.978 2.883
H 0.833 0.413 2.076
H 0.958 2.054 1.474
H 2.103 0.234 -1.447
H 2.593 1.301 -0.136
H 2.581 -0.555 1.470
H 3.545 -1.010 0.088
H 1.791 -2.413 -0.808
H 2.012 -2.843 0.876
H -0.415 -2.672 0.165
H -0.047 -1.575 1.494
H 0.091 -0.878 -1.460
H -2.628 1.398 -0.712
H -2.292 1.436 -3.231